Computed positions (Å), molecules relaxed and distorted. Atoms in the order of the SMILES, hydrogens last

C#Cc1cccc(CC(C)=O)c1

Relaxed:
22
positions
C -2.183 -1.661 3.408
C -1.857 -1.003 2.450
C -1.464 -0.225 1.315
C -2.428 0.307 0.455
C -2.031 1.063 -0.641
C -0.683 1.292 -0.885
C 0.290 0.766 -0.034
C 1.750 0.988 -0.338
C 2.160 0.245 -1.600
C 2.073 -1.258 -1.561
O 2.516 0.844 -2.591
C -0.108 0.009 1.061
H -2.474 -2.235 4.252
H -3.474 0.126 0.652
H -2.777 1.475 -1.306
H -0.377 1.878 -1.743
H 1.960 2.044 -0.499
H 2.357 0.630 0.495
H 2.592 -1.648 -0.685
H 2.501 -1.674 -2.467
H 1.029 -1.558 -1.475
H 0.631 -0.406 1.734

1.690 eV higher:
22
positions
C -2.149 -1.706 3.422
C -1.825 -1.026 2.430
C -1.473 -0.265 1.344
C -2.481 0.348 0.482
C -2.052 1.108 -0.631
C -0.712 1.297 -0.883
C 0.352 0.690 -0.053
C 1.772 0.975 -0.334
C 2.136 0.285 -1.478
C 2.112 -1.256 -1.593
O 2.492 0.881 -2.653
C -0.084 0.008 1.045
H -2.458 -2.203 4.277
H -3.506 0.107 0.687
H -2.802 1.474 -1.388
H -0.355 1.834 -1.751
H 1.948 2.075 -0.546
H 2.403 0.608 0.566
H 2.556 -1.695 -0.684
H 2.555 -1.678 -2.489
H 1.070 -1.553 -1.513
H 0.653 -0.397 1.743

C[S@](=O)/C=C/CCC#N

Relaxed:
18
positions
C -0.125 2.843 0.355
S -0.919 1.772 1.563
O 0.102 1.426 2.577
C -1.060 0.381 0.469
C -0.409 -0.742 0.758
C -0.400 -1.943 -0.133
C 0.928 -2.041 -0.903
C 1.110 -0.882 -1.778
N 1.207 0.053 -2.450
H 0.084 3.783 0.857
H 0.793 2.367 0.019
H -0.805 3.006 -0.480
H -1.700 0.509 -0.395
H 0.208 -0.751 1.652
H -1.223 -1.897 -0.845
H -0.513 -2.855 0.455
H 0.954 -2.944 -1.512
H 1.768 -2.083 -0.211

1.582 eV higher:
18
positions
C -0.138 2.766 0.376
S -0.874 1.782 1.559
O 0.082 1.495 2.537
C -1.055 0.318 0.498
C -0.431 -0.779 0.727
C -0.415 -1.943 -0.084
C 0.930 -2.004 -0.956
C 1.163 -0.907 -1.716
N 1.193 0.091 -2.435
H 0.003 3.753 0.886
H 0.792 2.391 0.068
H -0.837 3.078 -0.496
H -1.708 0.512 -0.372
H 0.298 -0.711 1.707
H -1.203 -1.911 -0.855
H -0.496 -2.814 0.492
H 0.941 -2.877 -1.547
H 1.796 -2.140 -0.197

FC(F)[C@H]1CCC=C[C@H]1F

6.555 eV higher:
19
positions
F 1.033 -0.350 2.974
C 1.148 0.512 1.877
F 2.481 0.678 1.512
C 0.722 -0.082 0.882
C -0.938 -0.202 0.819
C -1.542 -0.956 -0.506
C -0.828 -0.469 -1.629
C 0.047 0.310 -1.873
C 0.788 0.642 -0.684
F 0.354 2.048 -0.373
H 0.820 1.421 1.975
H 1.014 -1.168 0.675
H -1.349 0.858 0.781
H -1.294 -0.658 1.744
H -2.563 -0.833 -0.455
H -1.135 -2.072 -0.443
H -1.495 -0.579 -2.658
H 0.439 0.546 -2.763
H 2.016 0.740 -0.758

Relaxed:
19
positions
F 0.989 -0.363 2.860
C 1.212 0.464 1.801
F 2.561 0.536 1.638
C 0.572 -0.111 0.563
C -0.938 -0.251 0.710
C -1.503 -0.990 -0.496
C -0.952 -0.460 -1.785
C 0.121 0.330 -1.859
C 0.904 0.736 -0.654
F 0.611 2.080 -0.355
H 0.851 1.456 2.065
H 1.021 -1.097 0.412
H -1.379 0.747 0.769
H -1.181 -0.777 1.631
H -2.591 -0.916 -0.509
H -1.273 -2.058 -0.421
H -1.462 -0.742 -2.697
H 0.460 0.708 -2.814
H 1.974 0.709 -0.855